Molecules relaxed and distorted: calculated positions (Å); atoms in the order of the SMILES, hydrogens last

# C#C/C=C\[C@H](C=O)P(C)C

Relaxed:
| atom | x (Å) | y (Å) | z (Å) |
| --- | --- | --- | --- |
| C1 | 1.521 | 2.466 | -1.942 |
| C2 | 1.735 | 1.467 | -1.295 |
| C3 | 2.005 | 0.290 | -0.538 |
| C4 | 1.238 | -0.134 | 0.480 |
| C5 | -0.001 | 0.538 | 0.939 |
| C6 | -0.162 | 0.527 | 2.434 |
| O7 | 0.380 | -0.264 | 3.169 |
| P8 | -1.606 | -0.234 | 0.303 |
| C9 | -1.321 | -0.119 | -1.502 |
| C10 | -1.237 | -2.012 | 0.567 |
| H11 | 1.338 | 3.343 | -2.511 |
| H12 | 2.893 | -0.267 | -0.803 |
| H13 | 1.532 | -1.025 | 1.018 |
| H14 | -0.055 | 1.571 | 0.585 |
| H15 | -0.868 | 1.275 | 2.831 |
| H16 | -1.377 | 0.920 | -1.821 |
| H17 | -2.114 | -0.675 | -2.000 |
| H18 | -0.355 | -0.531 | -1.794 |
| H19 | -0.351 | -2.340 | 0.025 |
| H20 | -2.095 | -2.590 | 0.224 |
| H21 | -1.102 | -2.206 | 1.630 |

7.212 eV higher:
| atom | x (Å) | y (Å) | z (Å) |
| --- | --- | --- | --- |
| C1 | 1.412 | 2.335 | -2.090 |
| C2 | 1.726 | 1.425 | -1.208 |
| C3 | 1.925 | 0.218 | -0.518 |
| C4 | 1.266 | -0.165 | 0.574 |
| C5 | 0.040 | 0.479 | 1.012 |
| C6 | -0.278 | 0.628 | 2.651 |
| O7 | 0.401 | -0.282 | 2.991 |
| P8 | -1.637 | -0.290 | 0.171 |
| C9 | -1.536 | 0.027 | -1.655 |
| C10 | -1.178 | -2.071 | 0.653 |
| H11 | 1.313 | 3.254 | -2.564 |
| H12 | 2.794 | -0.306 | -0.753 |
| H13 | 1.531 | -0.982 | 0.862 |
| H14 | -0.055 | 1.532 | 0.719 |
| H15 | -0.810 | 1.227 | 2.915 |
| H16 | -1.387 | 0.980 | -1.924 |
| H17 | -2.237 | -0.585 | -2.026 |
| H18 | -0.434 | -0.488 | -1.915 |
| H19 | -0.261 | -2.184 | 0.060 |
| H20 | -2.372 | -2.487 | 0.307 |
| H21 | -1.257 | -2.212 | 1.714 |

# C=C(C)C[C@](N)(C#N)c1ccc(OC)cc1

9.632 eV higher:
| atom | x (Å) | y (Å) | z (Å) |
| --- | --- | --- | --- |
| C1 | -2.690 | 3.016 | -0.608 |
| C2 | -2.739 | 1.341 | -0.579 |
| C3 | -3.909 | 0.920 | -1.561 |
| C4 | -1.624 | 0.720 | -0.125 |
| C5 | -0.495 | 0.513 | -1.001 |
| N6 | 0.090 | 1.861 | -1.319 |
| C7 | -0.798 | -0.367 | -2.236 |
| N8 | -1.308 | -0.592 | -3.214 |
| C9 | 0.678 | -0.308 | -0.179 |
| C10 | 1.541 | 0.323 | 0.513 |
| C11 | 2.369 | -0.426 | 1.596 |
| C12 | 2.345 | -1.980 | 1.266 |
| O13 | 3.034 | -2.764 | 1.951 |
| C14 | 4.063 | -2.150 | 2.839 |
| C15 | 1.436 | -2.438 | 0.374 |
| C16 | 0.528 | -1.595 | -0.285 |
| H17 | -3.662 | 3.538 | -0.877 |
| H18 | -2.135 | 3.395 | 0.010 |
| H19 | -3.472 | 0.464 | -2.332 |
| H20 | -4.314 | 0.217 | -0.884 |
| H21 | -4.518 | 1.690 | -1.801 |
| H22 | -1.343 | 1.332 | 0.861 |
| H23 | -2.039 | -0.181 | 0.182 |
| H24 | -0.572 | 2.610 | -1.794 |
| H25 | 0.997 | 1.808 | -2.014 |
| H26 | 1.522 | 1.385 | 0.594 |
| H27 | 3.011 | -0.037 | 2.065 |
| H28 | 4.879 | -1.412 | 2.393 |
| H29 | 4.511 | -3.001 | 3.219 |
| H30 | 3.506 | -1.524 | 3.581 |
| H31 | 1.385 | -3.681 | 0.123 |
| H32 | -0.058 | -2.128 | -1.050 |

Relaxed:
| atom | x (Å) | y (Å) | z (Å) |
| --- | --- | --- | --- |
| C1 | -2.792 | 2.937 | -0.514 |
| C2 | -2.780 | 1.613 | -0.701 |
| C3 | -3.847 | 0.909 | -1.486 |
| C4 | -1.692 | 0.764 | -0.093 |
| C5 | -0.443 | 0.556 | -0.988 |
| N6 | 0.142 | 1.860 | -1.270 |
| C7 | -0.839 | -0.130 | -2.245 |
| N8 | -1.135 | -0.636 | -3.243 |
| C9 | 0.554 | -0.318 | -0.240 |
| C10 | 1.465 | 0.264 | 0.631 |
| C11 | 2.342 | -0.518 | 1.383 |
| C12 | 2.301 | -1.904 | 1.266 |
| O13 | 3.107 | -2.758 | 1.948 |
| C14 | 4.053 | -2.182 | 2.827 |
| C15 | 1.386 | -2.497 | 0.394 |
| C16 | 0.524 | -1.711 | -0.348 |
| H17 | -3.567 | 3.554 | -0.948 |
| H18 | -2.036 | 3.427 | 0.084 |
| H19 | -3.428 | 0.334 | -2.310 |
| H20 | -4.380 | 0.206 | -0.843 |
| H21 | -4.567 | 1.619 | -1.888 |
| H22 | -1.312 | 1.229 | 0.816 |
| H23 | -2.081 | -0.222 | 0.169 |
| H24 | -0.550 | 2.451 | -1.715 |
| H25 | 0.925 | 1.761 | -1.902 |
| H26 | 1.497 | 1.340 | 0.721 |
| H27 | 3.041 | -0.034 | 2.047 |
| H28 | 4.755 | -1.543 | 2.287 |
| H29 | 4.590 | -3.011 | 3.274 |
| H30 | 3.563 | -1.602 | 3.610 |
| H31 | 1.373 | -3.574 | 0.310 |
| H32 | -0.169 | -2.187 | -1.029 |

# C=C(O)/C=C\COC

Relaxed:
| atom | x (Å) | y (Å) | z (Å) |
| --- | --- | --- | --- |
| C1 | -0.688 | -0.986 | -2.835 |
| C2 | -0.495 | -0.736 | -1.531 |
| O3 | -1.521 | -0.911 | -0.660 |
| C4 | 0.829 | -0.338 | -1.050 |
| C5 | 1.286 | -0.217 | 0.207 |
| C6 | 0.524 | -0.471 | 1.482 |
| O7 | -0.679 | 0.288 | 1.596 |
| C8 | -0.435 | 1.678 | 1.723 |
| H9 | 0.131 | -0.897 | -3.530 |
| H10 | -1.655 | -1.301 | -3.197 |
| H11 | -1.365 | -0.398 | 0.152 |
| H12 | 1.528 | -0.131 | -1.850 |
| H13 | 2.321 | 0.078 | 0.323 |
| H14 | 0.208 | -1.511 | 1.545 |
| H15 | 1.163 | -0.255 | 2.341 |
| H16 | 0.072 | 2.073 | 0.841 |
| H17 | 0.174 | 1.874 | 2.609 |
| H18 | -1.400 | 2.160 | 1.834 |

6.499 eV higher:
| atom | x (Å) | y (Å) | z (Å) |
| --- | --- | --- | --- |
| C1 | -0.572 | -0.701 | -3.063 |
| C2 | -0.563 | -0.725 | -1.592 |
| O3 | -1.428 | -1.013 | -0.829 |
| C4 | 0.822 | -0.291 | -1.074 |
| C5 | 1.332 | -0.221 | 0.254 |
| C6 | 0.315 | -0.511 | 1.509 |
| O7 | -0.800 | 0.331 | 1.550 |
| C8 | -0.356 | 1.783 | 1.825 |
| H9 | 0.138 | -0.866 | -3.551 |
| H10 | -1.617 | -1.394 | -3.080 |
| H11 | -1.453 | -0.412 | -0.067 |
| H12 | 1.540 | -0.286 | -1.905 |
| H13 | 2.355 | 0.217 | 0.264 |
| H14 | 0.327 | -1.598 | 1.581 |
| H15 | 1.371 | -0.192 | 2.325 |
| H16 | 0.032 | 1.961 | 1.006 |
| H17 | 0.214 | 1.946 | 2.694 |
| H18 | -1.296 | 2.163 | 1.811 |

# C=COC/C=C\C(F)(F)F

0.322 eV higher:
| atom | x (Å) | y (Å) | z (Å) |
| --- | --- | --- | --- |
| C1 | 1.846 | -2.137 | -0.996 |
| C2 | 1.401 | -2.193 | 0.232 |
| O3 | 0.671 | -1.349 | 0.932 |
| C4 | 0.340 | -0.193 | 0.253 |
| C5 | -0.469 | 0.622 | 1.212 |
| C6 | -1.312 | 1.600 | 0.890 |
| C7 | -1.721 | 2.027 | -0.495 |
| F8 | -0.579 | 1.925 | -1.318 |
| F9 | -2.128 | 3.258 | -0.523 |
| F10 | -2.616 | 1.258 | -1.092 |
| H11 | 1.637 | -1.279 | -1.657 |
| H12 | 2.414 | -2.933 | -1.466 |
| H13 | 1.658 | -3.078 | 0.846 |
| H14 | -0.235 | -0.463 | -0.664 |
| H15 | 1.206 | 0.383 | -0.100 |
| H16 | -0.312 | 0.357 | 2.259 |
| H17 | -1.838 | 2.154 | 1.642 |

Relaxed:
| atom | x (Å) | y (Å) | z (Å) |
| --- | --- | --- | --- |
| C1 | 1.849 | -2.132 | -1.032 |
| C2 | 1.440 | -2.244 | 0.232 |
| O3 | 0.697 | -1.358 | 0.941 |
| C4 | 0.322 | -0.184 | 0.243 |
| C5 | -0.474 | 0.642 | 1.202 |
| C6 | -1.336 | 1.609 | 0.895 |
| C7 | -1.671 | 2.021 | -0.500 |
| F8 | -0.619 | 1.945 | -1.328 |
| F9 | -2.109 | 3.284 | -0.532 |
| F10 | -2.635 | 1.258 | -1.035 |
| H11 | 1.623 | -1.285 | -1.660 |
| H12 | 2.437 | -2.932 | -1.450 |
| H13 | 1.679 | -3.103 | 0.841 |
| H14 | -0.252 | -0.444 | -0.647 |
| H15 | 1.218 | 0.356 | -0.079 |
| H16 | -0.305 | 0.414 | 2.246 |
| H17 | -1.865 | 2.152 | 1.664 |